## Conformers of N#C[C@@H]1CSC(Br)(Br)S1 (computed, isolated molecules, atoms numbered as in the SMILES, hydrogens last, from a machine-learned potential, ±0.1 kcal/mol)

conformer: shape; energy above the lowest (kcal/mol)
1: differs in other angles; 0.00
2: differs in other angles; 0.75